## Enthalpies of isomers, calculated (isolated molecules, 298.15 K)

### C6H8OS2 (±0.018 eV)

isomer	ΔH relative to the lowest isomer listed (eV)
COc1ccc(SC)s1	0.565
CSc1cocc1SC	0.557
CSc1ccc(SC)o1	0.498
COc1cscc1SC	0.467
CSc1cscc1CO	0.080
OCCc1ccc(S)s1	0.000

### C11H14BrN3 (±0.011 eV)

isomer	ΔH relative to the lowest isomer listed (eV)
N#C[C@@H]1CC[C@@H]2NC[C@H](C#N)[C@]2(Br)CC1	0.111
N#C[C@@H]1CC[C@@H]2NC[C@H](C#N)[C@@]2(Br)CC1	0.087
N#C[C@@H]1CC[C@@H]2NC[C@@H](C#N)[C@@]2(Br)CC1	0.080
N#C[C@@H]1CC[C@@H]2NC[C@@H](C#N)[C@]2(Br)CC1	0.000

### C8H11N3O3 (±0.03 eV)

isomer	ΔH relative to the lowest isomer listed (eV)
CC(=O)N1C[C@@H](NO)Cc2ocnc21	2.110
O=C(COc1nc[nH]n1)[C@@H]1CCOC1	1.821
CC(=O)Nc1cc(CN)c(C(N)=O)o1	0.000

### C5H9BrO3S (±0.009 eV)

isomer	ΔH relative to the lowest isomer listed (eV)
C[S@@](=O)C[C@H](Br)CC(=O)O	0.073
C[S@@](=O)C[C@@H](Br)CC(=O)O	0.000

### C9H13NO3 (±0.01 eV)

isomer	ΔH relative to the lowest isomer listed (eV)
C=CO[C@@H](/C=C\[C@@H]1CO1)NC(C)=O	0.080
C=CO[C@@H](/C=C\[C@H]1CO1)NC(C)=O	0.055
C=CO[C@@H](/C=C/[C@H]1CO1)NC(C)=O	0.016
C=CO[C@@H](/C=C/[C@@H]1CO1)NC(C)=O	0.000

### C10H15N3 (±0.01 eV)

isomer	ΔH relative to the lowest isomer listed (eV)
CN(C)/C=C(/NN)c1ccccc1	0.070
CN(C)/C=C(\NN)c1ccccc1	0.000